## Reaction thermochemistry (computed, isolated molecules, 298.15 K, machine-learned potential, ±0.7 kcal/mol)

reaction: heat of reaction (kcal/mol) | Gibbs energy of reaction (kcal/mol)
- COC(C)(O)c1ccncc1C#N = CC(=O)c1ccncc1C#N + methanol, CO: 10.5 | -2.6
- CC(=O)c1ccncc1C(N)=O = CC(=O)c1ccncc1C#N + water, O: 17.4 | 6.3
- CN=C(C)c1ccncc1C#N + water, O = CC(=O)c1ccncc1C#N + methylamine, CN: 3.0 | 2.0
- CC(O)c1ccncc1C#N = CC(=O)c1ccncc1C#N + hydrogen, [H][H]: 17.3 | 8.7
- hydrogen cyanide, C#N + CC(=O)c1ccncc1C = CC(=O)c1ccncc1C#N + methane, C: -6.1 | -5.7
- acetaldehyde, CC=O + Cc1ccncc1C#N = CC(=O)c1ccncc1C#N + methane, C: -4.1 | -1.2
- CC(O)(C#N)c1ccncc1C#N = CC(=O)c1ccncc1C#N + hydrogen cyanide, C#N: 8.2 | -3.1
- CC(=NO)c1ccncc1C#N + water, O = CC(=O)c1ccncc1C#N + hydroxylamine, NO: 12.0 | 10.9
- CSc1cccc(NCC=NO)c1 + water, O = CSc1cccc(NCC=O)c1 + hydroxylamine, NO: 11.0 | 9.4
- CSc1cccc(NCC(=O)O)c1 + water, O = CSc1cccc(NCC=O)c1 + hydrogen peroxide, OO: 87.9 | 86.5
- formaldehyde, C=O + CCNc1cccc(SC)c1 = CSc1cccc(NCC=O)c1 + methane, C: -10.6 | -9.2
- CN=CCNc1cccc(SC)c1 + water, O = CSc1cccc(NCC=O)c1 + methylamine, CN: 4.5 | 3.0
- COC(O)CNc1cccc(SC)c1 = CSc1cccc(NCC=O)c1 + methanol, CO: 12.2 | -0.7
- acetaldehyde, CC=O + CNc1cccc(SC)c1 = CSc1cccc(NCC=O)c1 + methane, C: -5.1 | -2.5
- CSc1cccc(NCC=O)c1Cl + hydrogen chloride, Cl = CSc1cccc(NCC=O)c1 + chlorine, ClCl: 28.1 | 27.4
- CSc1cc(NCC=O)ccc1Cl + hydrogen chloride, Cl = CSc1cccc(NCC=O)c1 + chlorine, ClCl: 27.4 | 26.9
- Nc1ncc(OCCl)nn1 + hydrogen chloride, Cl = COc1cnc(N)nn1 + chlorine, ClCl: 28.7 | 28.2
- COc1nnc(N)nc1Cl + hydrogen chloride, Cl = COc1cnc(N)nn1 + chlorine, ClCl: 29.6 | 29.0
- COc1nnc(N)nc1[N+](=O)[O-] + water, O = COc1cnc(N)nn1 + nitric acid, O[N+](=O)[O-]: 22.1 | 21.2
- C#Cc1cccc(C)c1 + acetic acid, CC(=O)O = C#Cc1cccc(CC(=O)O)c1 + methane, C: -0.7 | 2.5
- C#Cc1cccc(C(Cl)C(=O)O)c1 + hydrogen chloride, Cl = C#Cc1cccc(CC(=O)O)c1 + chlorine, ClCl: 24.8 | 24.0
- C#Cc1cccc(C)c1 + carbon dioxide, O=C=O = C#Cc1cccc(CC(=O)O)c1: 8.4 | 19.6
- acetylene, C#C + Cc1cccc(CC(=O)O)c1 = C#Cc1cccc(CC(=O)O)c1 + methane, C: -7.9 | -7.1
- C#Cc1cc(CC(=O)O)cc([N+](=O)[O-])c1 + water, O = C#Cc1cccc(CC(=O)O)c1 + nitric acid, O[N+](=O)[O-]: 29.3 | 27.9
- C#Cc1cc(CC(=O)O)ccc1Cl + hydrogen chloride, Cl = C#Cc1cccc(CC(=O)O)c1 + chlorine, ClCl: 28.1 | 27.5
- C=Cc1cccc(CC(=O)O)c1 = C#Cc1cccc(CC(=O)O)c1 + hydrogen, [H][H]: 40.9 | 32.2
- C#Cc1cccc(CC(=O)NC)c1 + water, O = C#Cc1cccc(CC(=O)O)c1 + methylamine, CN: 8.1 | 7.4